Reaction enthalpies from bond strengths (calculated, isolated molecules, 298.15 K, bond dissociation enthalpies in kJ/mol, machine-learned potential, ±3 kJ/mol)

CC(=O)N1CCC(C(C)(C)C)CC1=O + S → CS + CC(=O)N1CCC(C(C)C)CC1=O
Broken: C-C in CC(=O)N1CCC(C(C)(C)C)CC1=O 360.9, S-H in S 380.5
Formed: C-S in CS 311.1, C-H in CC(=O)N1CCC(C(C)C)CC1=O 405.6
ΔH = 741.4 - 716.7 = 24.7 kJ/mol